Computed conformers (gas phase, atoms numbered as in the SMILES, hydrogens last, ±0.004 eV)

**C[C@@H]1SCCN[C@H]2CN(C#N)CC[C@]21F**

conformer  shape                    energy above the lowest (eV)
1          differs in other angles  0.000
2          differs in other angles  0.192
3          differs in other angles  0.197
4          differs in other angles  0.225

**C[C@@H]1SCCc2cc3c(nc21)[C@@H](CN)OCC3**

conformer  shape                                                                        energy above the lowest (eV)
1          C9-C12-C13-N14 59°; C12-C13-N14-H30 53°                                      0.000
2          C9-C12-C13-N14 -179°; C12-C13-N14-H30 -51°                                   0.028
3          C9-C12-C13-N14 -76°; C12-C13-N14-H30 -67°; hydrogen bond N14-H···N10 2.28 Å  0.058
4          C9-C12-C13-N14 -178°; C12-C13-N14-H30 67°                                    0.060
5          C9-C12-C13-N14 -179°; C12-C13-N14-H30 -51°                                   0.099

**C[C@@H]1SCCc2ccccc21**

conformer  shape                    energy above the lowest (eV)
1          differs in other angles  0.000
2          differs in other angles  0.036

**C[C@@H]1SCOC[C@@H](C(=O)Oc2cccnc2)C[C@@H]1[C@H](CO)C(F)F**

conformer  shape                                                                                                    energy above the lowest (eV)
1          C6-C7-C8-O9 125°; C7-C8-O10-C11 -180°; C8-O10-C11-C12 -119°; C17-C18-C19-C20 176°; C18-C19-C20-O21 91°   0.000
2          C6-C7-C8-O9 -128°; C7-C8-O10-C11 177°; C8-O10-C11-C12 -99°; C17-C18-C19-C20 -176°; C18-C19-C20-O21 -54°  0.043
3          C6-C7-C8-O9 20°; C7-C8-O10-C11 -174°; C8-O10-C11-C12 -104°; C17-C18-C19-C20 -77°; C18-C19-C20-O21 70°    0.046
4          C6-C7-C8-O9 -143°; C7-C8-O10-C11 176°; C8-O10-C11-C12 119°; C17-C18-C19-C20 161°; C18-C19-C20-O21 -51°   0.096
5          C6-C7-C8-O9 153°; C7-C8-O10-C11 -178°; C8-O10-C11-C12 -118°; C17-C18-C19-C20 -78°; C18-C19-C20-O21 168°  0.101

**C[C@@H]1SCOC[C@H](C(=O)Oc2cccnc2)C[C@@H]1[C@H](CO)C(F)F**

conformer  shape                                                                                                   energy above the lowest (eV)
1          C6-C7-C8-O9 -14°; C7-C8-O10-C11 169°; C8-O10-C11-C12 62°; C17-C18-C19-C20 91°; C18-C19-C20-O21 -52°     0.000
2          C6-C7-C8-O9 -102°; C7-C8-O10-C11 -177°; C8-O10-C11-C12 67°; C17-C18-C19-C20 -69°; C18-C19-C20-O21 -77°  0.062
3          C6-C7-C8-O9 -21°; C7-C8-O10-C11 173°; C8-O10-C11-C12 47°; C17-C18-C19-C20 85°; C18-C19-C20-O21 65°      0.064
4          C6-C7-C8-O9 122°; C7-C8-O10-C11 -176°; C8-O10-C11-C12 62°; C17-C18-C19-C20 64°; C18-C19-C20-O21 54°     0.108
5          C6-C7-C8-O9 5°; C7-C8-O10-C11 -180°; C8-O10-C11-C12 -58°; C17-C18-C19-C20 54°; C18-C19-C20-O21 148°     0.115

**C[C@@H]1SCOC[C@H]1C(=O)c1ccc2ncnnc2c1**

conformer  shape                                                                          energy above the lowest (eV)
1          C6-C7-C8-O9 76°; C7-C8-C10-C11 172°; C1 on C2 equatorial; C8 on C7 equatorial  0.000
2          C6-C7-C8-O9 85°; C7-C8-C10-C11 12°; C1 on C2 equatorial; C8 on C7 equatorial   0.047
3          C6-C7-C8-O9 130°; C7-C8-C10-C11 154°; C1 on C2 axial; C8 on C7 axial           0.161
4          C6-C7-C8-O9 107°; C7-C8-C10-C11 175°                                           0.204
5          C6-C7-C8-O9 -5°; C7-C8-C10-C11 34°; C1 on C2 axial; C8 on C7 axial             0.224